Reaction thermochemistry (computed, isolated molecules, 298.15 K, ±0.4 to 1 kcal/mol)

| reaction | type | ΔH (kcal/mol) | Gibbs energy of reaction (kcal/mol) |
| --- | --- | --- | --- |
| FCBC(Cl)OC(F)(F)F + Cl -> FCBCOC(F)(F)F + ClCl | reverse of the chlorination of a saturated carbon | 28.4 | 27.4 |
| FC(Cl)BCOC(F)(F)F + Cl -> FCBCOC(F)(F)F + ClCl | reverse of the chlorination of a saturated carbon | 30.3 | 29.3 |
| CBc1ccc(Cl)cc1 + Cc1ccc(F)cc1 -> Fc1ccc(CBc2ccc(Cl)cc2)cc1 + C | reverse of the exchange of groups with methane | -1.4 | 2.8 |
| Fc1ccc(CBc2ccc(Cl)c(Cl)c2)cc1 + Cl -> Fc1ccc(CBc2ccc(Cl)cc2)cc1 + ClCl | reverse of the chlorination of the aromatic ring | 27.2 | 26.4 |
| O=[N+]([O-])c1cc(CBc2ccc(Cl)cc2)ccc1F + O -> Fc1ccc(CBc2ccc(Cl)cc2)cc1 + O[N+](=O)[O-] | reverse of the nitration of the aromatic ring with nitric acid | 23.6 | 21.9 |
| O=[N+]([O-])c1cc(BCc2ccc(F)cc2)ccc1Cl + O -> Fc1ccc(CBc2ccc(Cl)cc2)cc1 + O[N+](=O)[O-] | reverse of the nitration of the aromatic ring with nitric acid | 23.4 | 21.6 |
| Fc1ccc(CBc2ccc(Cl)cc2)cc1Cl + Cl -> Fc1ccc(CBc2ccc(Cl)cc2)cc1 + ClCl | reverse of the chlorination of the aromatic ring | 26.8 | 26.0 |
| Fc1ccc(C(Cl)Bc2ccc(Cl)cc2)cc1 + Cl -> Fc1ccc(CBc2ccc(Cl)cc2)cc1 + ClCl | reverse of the chlorination of a saturated carbon | 28.4 | 28.1 |
| O=[N+]([O-])c1cc(F)ccc1CBc1cccs1 + O -> Fc1ccc(CBc2cccs2)cc1 + O[N+](=O)[O-] | reverse of the nitration of the aromatic ring with nitric acid | 26.2 | 24.1 |
| Fc1ccc(C(Cl)Bc2cccs2)cc1 + Cl -> Fc1ccc(CBc2cccs2)cc1 + ClCl | reverse of the chlorination of a saturated carbon | 27.3 | 26.9 |
| CBc1cccs1 + Cc1ccc(F)cc1 -> Fc1ccc(CBc2cccs2)cc1 + C | reverse of the exchange of groups with methane | -2.3 | 1.6 |
| Fc1ccc(CBc2cc(Cl)cs2)cc1 + Cl -> Fc1ccc(CBc2cccs2)cc1 + ClCl | reverse of the chlorination of the aromatic ring | 26.6 | 26.0 |
| O=[N+]([O-])c1csc(BCc2ccc(F)cc2)c1 + O -> Fc1ccc(CBc2cccs2)cc1 + O[N+](=O)[O-] | reverse of the nitration of the aromatic ring with nitric acid | 27.2 | 25.7 |
| Fc1ccc(CBc2sccc2Cl)cc1 + Cl -> Fc1ccc(CBc2cccs2)cc1 + ClCl | reverse of the chlorination of the aromatic ring | 26.9 | 26.1 |
| CBCCO + CC#N -> N#CCBCCO + C | reverse of the exchange of groups with methane | -2.5 | -1.1 |
| N#CCBCC(O)Cl + Cl -> N#CCBCCO + ClCl | reverse of the chlorination of a saturated carbon | 33.7 | 33.1 |
| CCBCC#N + CO -> N#CCBCCO + C | reverse of the exchange of groups with methane | -6.4 | -4.0 |
| N#CCBC(Cl)CO + Cl -> N#CCBCCO + ClCl | reverse of the chlorination of a saturated carbon | 27.7 | 26.9 |
| C=CBCC#N + O -> N#CCBCCO | reverse of the loss of water | -5.8 | 5.1 |
| NC(=O)CBCCO -> N#CCBCCO + O | reverse of the addition of water to the C≡N bond | 15.2 | 4.6 |
| N#CCBCC=O + [H][H] -> N#CCBCCO | reverse of the loss of hydrogen from the alcohol | -17.5 | -8.6 |
| N#CC(Cl)BCN + Cl -> N#CCBCN + ClCl | reverse of the chlorination of a saturated carbon | 21.8 | 21.5 |
| CBCN + CC#N -> N#CCBCN + C | reverse of the exchange of groups with methane | -1.8 | -0.2 |
| C#N + CCBCN -> N#CCBCN + C | reverse of the exchange of groups with methane | -12.3 | -11.5 |
| NCBCC(N)=O -> N#CCBCN + O | reverse of the addition of water to the C≡N bond | 16.6 | 5.9 |
| N#CCCBC1(Cl)CO1 + Cl -> N#CCCBC1CO1 + ClCl | reverse of the chlorination of a saturated carbon | 29.4 | 29.4 |
| N#CCCBC(O)CO -> N#CCCBC1CO1 + O | reverse of the opening of the epoxide with water | 20.0 | 9.7 |
| C#N + CCCBC1CO1 -> N#CCCBC1CO1 + C | reverse of the exchange of groups with methane | -10.8 | -10.0 |
| CBC1CO1 + CCC#N -> N#CCCBC1CO1 + C | reverse of the exchange of groups with methane | -1.0 | 1.4 |
| N#CC(Cl)CBC1CO1 + Cl -> N#CCCBC1CO1 + ClCl | reverse of the chlorination of a saturated carbon | 24.5 | 24.0 |
| NC(=O)CCBC1CO1 -> N#CCCBC1CO1 + O | reverse of the addition of water to the C≡N bond | 15.5 | 5.4 |
| CCBc1ccc(C#N)cc1 + CO -> N#Cc1ccc(BCCO)cc1 + C | reverse of the exchange of groups with methane | -6.7 | -4.2 |
| N#Cc1ccc(BC(Cl)CO)cc1 + Cl -> N#Cc1ccc(BCCO)cc1 + ClCl | reverse of the chlorination of a saturated carbon | 30.3 | 29.6 |
| N#Cc1ccc(BCC=O)cc1 + [H][H] -> N#Cc1ccc(BCCO)cc1 | reverse of the loss of hydrogen from the alcohol | -16.6 | -7.8 |
| N#Cc1ccc(BCCO)cc1Cl + Cl -> N#Cc1ccc(BCCO)cc1 + ClCl | reverse of the chlorination of the aromatic ring | 27.3 | 26.7 |
| NC(=O)c1ccc(BCCO)cc1 -> N#Cc1ccc(BCCO)cc1 + O | reverse of the addition of water to the C≡N bond | 17.5 | 6.6 |
| N#Cc1ccc(BCCO)c(Cl)c1 + Cl -> N#Cc1ccc(BCCO)cc1 + ClCl | reverse of the chlorination of the aromatic ring | 26.8 | 26.1 |
| N#Cc1ccc(BCN)c(Cl)c1 + Cl -> N#Cc1ccc(BCN)cc1 + ClCl | reverse of the chlorination of the aromatic ring | 26.7 | 26.0 |
| NCBc1ccc(C(N)=O)cc1 -> N#Cc1ccc(BCN)cc1 + O | reverse of the addition of water to the C≡N bond | 17.3 | 6.4 |
| C#N + Cc1ccc(BCN)cc1 -> N#Cc1ccc(BCN)cc1 + C | reverse of the exchange of groups with methane | -8.1 | -6.5 |
| N#Cc1ccc(BCN)cc1[N+](=O)[O-] + O -> N#Cc1ccc(BCN)cc1 + O[N+](=O)[O-] | reverse of the nitration of the aromatic ring with nitric acid | 23.0 | 22.0 |
| N#Cc1ccc(BCN)cc1Cl + Cl -> N#Cc1ccc(BCN)cc1 + ClCl | reverse of the chlorination of the aromatic ring | 26.8 | 26.8 |
| NBCCl + Br -> NBCBr + Cl | reverse of the exchange of bromine for chlorine | -2.7 | -2.7 |
| NBC(Cl)Br + Cl -> NBCBr + ClCl | reverse of the chlorination of a saturated carbon | 25.4 | 25.1 |
| NBCN + Br -> NBCBr + N | reverse of the exchange of bromine for amino | -8.3 | -9.0 |
| NBCOc1cccc([N+](=O)[O-])c1 + O -> NBCOc1ccccc1 + O[N+](=O)[O-] | reverse of the nitration of the aromatic ring with nitric acid | 31.1 | 29.7 |
| NBCOc1ccccc1Cl + Cl -> NBCOc1ccccc1 + ClCl | reverse of the chlorination of the aromatic ring | 28.8 | 28.1 |
| NBC(Cl)Oc1ccccc1 + Cl -> NBCOc1ccccc1 + ClCl | reverse of the chlorination of a saturated carbon | 30.9 | 30.3 |
| NBCOc1ccc([N+](=O)[O-])cc1 + O -> NBCOc1ccccc1 + O[N+](=O)[O-] | reverse of the nitration of the aromatic ring with nitric acid | 32.0 | 30.4 |
| NBCOc1cccc(Cl)c1 + Cl -> NBCOc1ccccc1 + ClCl | reverse of the chlorination of the aromatic ring | 29.6 | 29.1 |
| NC(=O)BCc1cccc(Cl)c1 + Cl -> NC(=O)BCc1ccccc1 + ClCl | reverse of the chlorination of the aromatic ring | 27.5 | 27.7 |
| N + O=C(O)BCc1ccccc1 -> NC(=O)BCc1ccccc1 + O | reverse of the hydrolysis of the C(=O)-N bond | -1.9 | -2.2 |
| NC(=O)BCc1ccccc1Cl + Cl -> NC(=O)BCc1ccccc1 + ClCl | reverse of the chlorination of the aromatic ring | 31.3 | 30.4 |
| CBC(N)=O + Cc1ccccc1 -> NC(=O)BCc1ccccc1 + C | reverse of the exchange of groups with methane | -2.0 | 2.1 |
| NC(=O)BCc1cccc([N+](=O)[O-])c1 + O -> NC(=O)BCc1ccccc1 + O[N+](=O)[O-] | reverse of the nitration of the aromatic ring with nitric acid | 30.4 | 28.8 |
| NC(=O)BC(Cl)c1ccccc1 + Cl -> NC(=O)BCc1ccccc1 + ClCl | reverse of the chlorination of a saturated carbon | 29.8 | 29.9 |
| NC(=O)C(Cl)BCCl + Cl -> NC(=O)CBCCl + ClCl | reverse of the chlorination of a saturated carbon | 27.2 | 27.1 |
| NC(=O)CBCO + Cl -> NC(=O)CBCCl + O | reverse of the exchange of chlorine for hydroxyl | -6.1 | -6.9 |
| CCBCCl + NC=O -> NC(=O)CBCCl + C | reverse of the exchange of groups with methane | -10.7 | -7.6 |
| N + O=C(O)CBCCl -> NC(=O)CBCCl + O | reverse of the hydrolysis of the C(=O)-N bond | -0.9 | -0.3 |
| NC(=O)CBC(Cl)Cl + Cl -> NC(=O)CBCCl + ClCl | reverse of the chlorination of a saturated carbon | 27.2 | 27.0 |